## Reaction energies (computed, isolated molecules, 298.15 K, ±0.02 to 0.05 eV)

reaction	heat of reaction (eV)	Gibbs energy of reaction (eV)
CC(c1nccnn1)c1cc(N(C=O)B(O)O)[nH]c1[N+](=O)[O-] + nitric acid (O[N+](=O)[O-]) -> CC(c1nncc([N+](=O)[O-])n1)c1cc(N(C=O)B(O)O)[nH]c1[N+](=O)[O-] + water (O)	-0.922	-0.846
CC(c1nccnn1)c1cc(N(C=O)B(O)O)[nH]c1[N+](=O)[O-] + hydrogen peroxide (OO) -> CC(c1nccnn1)c1cc(N(B(O)O)C(=O)O)[nH]c1[N+](=O)[O-] + water (O)	-3.563	-3.487
O=[N+]([O-])C=CCF + 1,3-butadiene (C=CC=C) -> O=[N+]([O-])C1CC=CCC1CF	-1.905	-1.261
O=[N+]([O-])C=CCF + hydrogen ([H][H]) -> O=[N+]([O-])CCCF	-1.386	-1.013